## Heats of reaction, calculated (isolated molecules, 298.15 K, ±3 kJ/mol)

{"reaction": "Nc1ccc(F)nn1 + ClCl ⇌ Nc1cc(Cl)c(F)nn1 + Cl", "type": "chlorination of the aromatic ring", "heat_of_reaction_kj_per_mol": -109.5}
{"reaction": "Nc1ccc(F)nn1 + ClCl ⇌ Nc1nnc(F)cc1Cl + Cl", "type": "chlorination of the aromatic ring", "heat_of_reaction_kj_per_mol": -120.3}
{"reaction": "Nc1ccc(F)nn1 + O[N+](=O)[O-] ⇌ Nc1nnc(F)cc1[N+](=O)[O-] + O", "type": "nitration of the aromatic ring with nitric acid", "heat_of_reaction_kj_per_mol": -110.6}
{"reaction": "Nc1ccc(F)nn1 + O[N+](=O)[O-] ⇌ Nc1cc([N+](=O)[O-])c(F)nn1 + O", "type": "nitration of the aromatic ring with nitric acid", "heat_of_reaction_kj_per_mol": -83.8}
{"reaction": "Nc1ccc(N)nn1 + O[N+](=O)[O-] ⇌ Nc1cc([N+](=O)[O-])c(N)nn1 + O", "type": "nitration of the aromatic ring with nitric acid", "heat_of_reaction_kj_per_mol": -117.2}
{"reaction": "Nc1ccc(N)nn1 + ClCl ⇌ Nc1cc(Cl)c(N)nn1 + Cl", "type": "chlorination of the aromatic ring", "heat_of_reaction_kj_per_mol": -123.2}